# Conformers of C=CNS(=O)(=O)c1nnon1 (computed, isolated molecules, atoms numbered as in the SMILES, hydrogens last, ±0.004 eV)

conformer: shape | relative energy (eV)
- 1: C1-C2-N3-S4 151°; C2-N3-S4-O5 177°; N3-S4-C7-N8 -57° | 0.000
- 2: C1-C2-N3-S4 -157°; C2-N3-S4-O5 -36°; N3-S4-C7-N8 -168° | 0.019
- 3: C1-C2-N3-S4 18°; C2-N3-S4-O5 172°; N3-S4-C7-N8 57° | 0.045